Conformers of COCOC(=O)[C@@H](N)c1ccccc1 (calculated, gas phase, atoms numbered as in the SMILES, hydrogens last, from a machine-learned potential, ±0.004 eV)

conformer: shape | ΔE (eV)
1: C1-O2-C3-O4 70°; O2-C3-O4-C5 -169°; C3-O4-C5-O6 -5°; O4-C5-C7-N8 156°; C5-C7-N8-H21 155° | 0.000
2: C1-O2-C3-O4 68°; O2-C3-O4-C5 -173°; C3-O4-C5-O6 -5°; O4-C5-C7-N8 -175°; C5-C7-N8-H21 -154° | 0.011
3: C1-O2-C3-O4 -71°; O2-C3-O4-C5 -180°; C3-O4-C5-O6 -3°; O4-C5-C7-N8 152°; C5-C7-N8-H21 39° | 0.019
4: C1-O2-C3-O4 -71°; O2-C3-O4-C5 178°; C3-O4-C5-O6 -2°; O4-C5-C7-N8 151°; C5-C7-N8-H21 39° | 0.022
5: C1-O2-C3-O4 69°; O2-C3-O4-C5 89°; C3-O4-C5-O6 5°; O4-C5-C7-N8 -165°; C5-C7-N8-H21 -159° | 0.029